## Calculated electron affinities of radicals (gas phase, 298.15 K, ±0.019 eV)

radical	anion	electron affinity (eV)
C[N]c1cnoc1	C[N-]c1cnoc1	1.593
C[N]c1cnon1	C[N-]c1cnon1	2.256
C[N]c1cnnnc1	C[N-]c1cnnnc1	2.813